Reaction thermochemistry, calculated (gas phase, 298.15 K, ±0.03 eV):

| reaction | reaction enthalpy (eV) | Gibbs energy of reaction (eV) | log10 K |
| --- | --- | --- | --- |
| CC(=O)NCOC(=O)C(O)OC(C)=O -> CC(=O)NCOC(=O)C(=O)OC(C)=O + [H][H] | 0.890 | 0.468 | -7.9 |
| CC(=O)NCOC(=O)C(O)OC(C)=O + O -> CC(=O)O + CC(=O)OC(O)C(=O)OCN | 0.189 | 0.071 | -1.2 |
| CC=NCOC + ClCl -> CC=NCOCCl + Cl | -1.397 | -1.382 | 23.4 |
| CC=NCOC + [H][H] -> CCNCOC | -0.946 | -0.573 | 9.7 |
| COc1ccnc([N+](=O)[O-])n1 + O[N+](=O)[O-] -> COc1nc([N+](=O)[O-])ncc1[N+](=O)[O-] + O | -0.856 | -0.809 | 13.7 |
| COc1ccnc([N+](=O)[O-])n1 + ClCl -> COc1nc([N+](=O)[O-])ncc1Cl + Cl | -1.102 | -1.082 | 18.3 |